# Computed geometry (isolated molecules, Å, at the energy minimum)

11
C2H6BrOP
P 1.990 0.110 1.172
Br 0.881 1.015 2.871
C 0.725 0.248 -0.153
H 1.678 -1.230 1.484
H -1.705 0.811 -0.949
H 1.193 -0.175 -1.055
O -0.464 -0.424 0.162
H -2.319 -0.806 -0.538
H 0.548 1.314 -0.344
C -1.441 -0.244 -0.843
H -1.088 -0.620 -1.807
SMILES: COC[P@@H]Br

15
C5H6ClNO2
C -1.898 -0.646 0.498
H -0.484 0.932 0.138
C -2.784 0.125 1.124
O 1.815 -0.506 -0.011
C 2.988 0.871 -1.207
H 3.856 0.340 -0.839
H -0.627 -0.195 -1.177
O 0.527 -1.845 1.146
N 1.791 0.592 -0.892
C -0.625 -0.124 -0.087
C 0.563 -0.903 0.415
H -2.083 -1.707 0.390
H -2.612 1.185 1.258
H -3.699 -0.285 1.522
Cl 3.273 2.166 -2.277
SMILES: C=CCC(=O)O/N=C/Cl